**Geometry and vibrations (computed, gas phase, Å, at the energy minimum)**

N[C@H](CO)C[C@H]1CO1, C5H11NO2:

Frequencies (harmonic, cm-1): 98, 132, 165, 184, 236, 290, 356, 368, 437, 503, 550, 640, 783, 822, 872, 900, 934, 959, 986, 1035, 1082, 1098, 1126, 1143, 1164, 1178, 1221, 1240, 1276, 1291, 1334, 1365, 1406, 1416, 1439, 1458, 1480, 1506, 1535, 1663, 3019, 3033, 3045, 3084, 3096, 3117, 3131, 3214, 3481, 3567, 3772
Zero-point energy: 4.540 eV
Entropy at 298.15 K (vibrations below 60 cm^-1 counted as 60): 374.4 J/(mol K)
Rotational constants (GHz): 3.439, 1.460, 1.177

19
N[C@H](CO)C[C@H]1CO1 C5H11NO2
N 0.981 2.177 0.446
C 0.241 0.959 0.764
C 1.135 -0.199 1.205
O 1.977 -0.647 0.158
C -0.593 0.601 -0.466
C -1.316 -0.706 -0.353
C -1.557 -1.544 -1.525
O -0.522 -1.886 -0.595
H 1.442 2.529 1.276
H 1.721 1.938 -0.206
H -0.435 1.188 1.594
H 0.531 -1.024 1.593
H 1.787 0.145 2.009
H 1.440 -1.234 -0.385
H 0.065 0.558 -1.336
H -1.310 1.404 -0.644
H -1.990 -0.823 0.490
H -2.393 -2.230 -1.535
H -1.205 -1.204 -2.490

N[C@H](CO)C[C@@H]1CO1, C5H11NO2:

Frequencies (harmonic, cm-1): 53, 90, 132, 168, 244, 274, 323, 353, 451, 463, 553, 582, 787, 867, 873, 907, 933, 961, 1002, 1066, 1089, 1103, 1127, 1158, 1166, 1184, 1201, 1241, 1279, 1292, 1326, 1362, 1383, 1422, 1456, 1460, 1472, 1518, 1536, 1664, 2970, 3022, 3041, 3072, 3091, 3113, 3121, 3208, 3489, 3579, 3741
Zero-point energy: 4.523 eV
Entropy at 298.15 K (vibrations below 60 cm^-1 counted as 60): 386.1 J/(mol K)
Rotational constants (GHz): 5.864, 0.970, 0.881

19
N[C@H](CO)C[C@@H]1CO1 C5H11NO2
N -1.224 -1.071 -0.555
C -0.609 0.253 -0.659
C -0.351 0.511 -2.135
O -1.529 0.348 -2.890
C 0.663 0.431 0.165
C 0.415 0.308 1.638
C 1.408 -0.247 2.553
O 0.276 -1.024 2.152
H -0.514 -1.783 -0.688
H -1.589 -1.222 0.376
H -1.358 0.976 -0.324
H 0.002 1.530 -2.288
H 0.436 -0.173 -2.483
H -1.975 -0.407 -2.488
H 1.403 -0.317 -0.134
H 1.093 1.417 -0.037
H -0.311 1.002 2.052
H 2.356 -0.587 2.154
H 1.409 0.054 3.592

CO[C@]12CCCC(C)(C)C[C@@H]1CN(CCO)C2, C14H27NO2:

Frequencies (harmonic, cm-1): 15, 49, 71, 112, 120, 139, 150, 185, 213, 220, 243, 256, 267, 277, 287, 306, 326, 352, 362, 368, 384, 411, 449, 453, 487, 504, 526, 538, 587, 628, 641, 729, 751, 833, 849, 854, 894, 902, 909, 937, 952, 966, 977, 986, 992, 1027, 1029, 1072, 1081, 1093, 1102, 1109, 1120, 1124, 1136, 1154, 1180, 1183, 1192, 1204, 1210, 1221, 1226, 1239, 1247, 1260, 1278, 1288, 1298, 1307, 1317, 1332, 1354, 1369, 1372, 1376, 1388, 1394, 1395, 1402, 1410, 1417, 1422, 1452, 1476, 1485, 1488, 1491, 1492, 1494, 1500, 1503, 1507, 1510, 1511, 1514, 1521, 1524, 1528, 2948, 2968, 3006, 3007, 3012, 3018, 3018, 3021, 3025, 3030, 3032, 3034, 3055, 3056, 3066, 3074, 3074, 3076, 3078, 3091, 3094, 3095, 3096, 3100, 3101, 3130, 3727
Zero-point energy: 10.961 eV
Entropy at 298.15 K (vibrations below 60 cm^-1 counted as 60): 551.2 J/(mol K)
Rotational constants (GHz): 0.722, 0.301, 0.248

44
CO[C@]12CCCC(C)(C)C[C@@H]1CN(CCO)C2 C14H27NO2
C 0.236 -0.143 3.209
O -0.265 0.080 1.912
C 0.456 -0.534 0.836
C 1.941 -0.215 0.897
C 2.259 1.273 0.753
C 2.066 1.788 -0.677
C 0.672 2.321 -1.057
C 0.585 2.341 -2.583
C 0.514 3.747 -0.533
C -0.481 1.474 -0.489
C -0.235 -0.027 -0.443
C -1.488 -0.884 -0.465
N -0.981 -2.213 -0.126
C -1.995 -3.145 0.337
C -2.890 -3.543 -0.823
O -2.111 -4.011 -1.905
C 0.145 -2.038 0.806
H 0.413 -1.203 3.412
H 1.164 0.405 3.389
H -0.523 0.220 3.898
H 2.359 -0.605 1.827
H 2.434 -0.763 0.090
H 3.300 1.425 1.042
H 1.656 1.853 1.456
H 2.777 2.596 -0.871
H 2.341 0.984 -1.367
H -0.326 2.842 -2.913
H 1.438 2.869 -3.014
H 0.580 1.327 -2.988
H 1.226 4.420 -1.013
H 0.679 3.788 0.545
H -0.493 4.121 -0.730
H -1.368 1.672 -1.099
H -0.725 1.807 0.520
H 0.385 -0.340 -1.289
H -2.211 -0.516 0.277
H -1.968 -0.889 -1.444
H -2.598 -2.722 1.155
H -1.488 -4.037 0.709
H -3.559 -4.346 -0.520
H -3.506 -2.692 -1.131
H -1.303 -3.483 -1.869
H 1.005 -2.620 0.468
H -0.116 -2.383 1.811

C[C@H](CCF)OC(=O)CCN, C7H14FNO2:

Frequencies (harmonic, cm-1): 26, 47, 79, 117, 119, 146, 163, 183, 235, 273, 303, 309, 330, 403, 475, 494, 509, 597, 678, 794, 862, 872, 882, 916, 944, 987, 991, 1044, 1077, 1083, 1124, 1136, 1168, 1177, 1188, 1240, 1253, 1259, 1305, 1330, 1356, 1376, 1405, 1416, 1424, 1436, 1446, 1456, 1488, 1498, 1508, 1509, 1524, 1658, 1779, 3012, 3047, 3050, 3056, 3069, 3086, 3090, 3099, 3109, 3129, 3133, 3136, 3510, 3596
Zero-point energy: 5.859 eV
Entropy at 298.15 K (vibrations below 60 cm^-1 counted as 60): 468.6 J/(mol K)
Rotational constants (GHz): 1.361, 0.654, 0.484

25
C[C@H](CCF)OC(=O)CCN C7H14FNO2
C 0.206 -0.370 -3.084
C -0.314 -0.544 -1.675
C -1.786 -0.192 -1.558
C -2.357 -0.411 -0.176
F -3.716 -0.119 -0.207
O 0.462 0.356 -0.847
C 0.809 -0.074 0.376
O 0.499 -1.151 0.826
C 1.629 0.961 1.097
C 1.893 0.581 2.541
N 0.636 0.524 3.281
H -0.338 -1.024 -3.764
H 1.263 -0.620 -3.134
H 0.075 0.660 -3.413
H -0.138 -1.557 -1.318
H -2.341 -0.813 -2.263
H -1.930 0.849 -1.849
H -2.243 -1.444 0.148
H -1.902 0.245 0.565
H 1.095 1.910 1.044
H 2.562 1.084 0.544
H 2.518 1.353 2.989
H 2.457 -0.357 2.568
H 0.816 0.477 4.274
H 0.145 -0.326 3.032